Bond strengths (computed, isolated molecules, 298.15 K, from a machine-learned potential, ±2 kJ/mol)

CC(C)(Cc1ccccc1)CC(F)(F)F

bond: radicals formed; bond dissociation enthalpy (kJ/mol)
C-C: C[C](C)CC(F)(F)F + benzyl radical, [CH2]c1ccccc1; 305.5
C-C: methyl radical, [CH3] + C[C](Cc1ccccc1)CC(F)(F)F; 356.2
C-C: C[C](C)Cc1ccccc1 + [CH2]C(F)(F)F; 369.4
C-H: CC(C)([CH]c1ccccc1)CC(F)(F)F + hydrogen atom, [H]; 385.0
C-C: [CH2]C(C)(C)Cc1ccccc1 + F[C](F)F; 418.7
C-H: CC(C)([CH]C(F)(F)F)Cc1ccccc1 + hydrogen atom, [H]; 422.1
C-H: [CH2]C(C)(Cc1ccccc1)CC(F)(F)F + hydrogen atom, [H]; 429.4
C-C: [CH2]C(C)(C)CC(F)(F)F + phenyl radical, [c]1ccccc1; 435.0
C-H: CC(C)(Cc1[c]cccc1)CC(F)(F)F + hydrogen atom, [H]; 471.1
C-H: CC(C)(Cc1c[c]ccc1)CC(F)(F)F + hydrogen atom, [H]; 471.2
C-H: CC(C)(Cc1cc[c]cc1)CC(F)(F)F + hydrogen atom, [H]; 472.6
C-F: CC(C)(C[C](F)F)Cc1ccccc1 + fluorine atom, [F]; 530.5

CC(C)(Cc1ccccc1)C[N+](=O)[O-]

C-N: [CH2]C(C)(C)Cc1ccccc1 + O=[N+][O-]; 264.3
C-C: C[C](C)C[N+](=O)[O-] + benzyl radical, [CH2]c1ccccc1; 311.9
C-C: methyl radical, [CH3] + C[C](Cc1ccccc1)C[N+](=O)[O-]; 361.5
C-C: C[C](C)Cc1ccccc1 + [CH2][N+](=O)[O-]; 370.9
C-H: CC(C)([CH]c1ccccc1)C[N+](=O)[O-] + hydrogen atom, [H]; 389.0
C-H: CC(C)([CH][N+](=O)[O-])Cc1ccccc1 + hydrogen atom, [H]; 409.5
C-H: [CH2]C(C)(Cc1ccccc1)C[N+](=O)[O-] + hydrogen atom, [H]; 430.2
C-C: [CH2]C(C)(C)C[N+](=O)[O-] + phenyl radical, [c]1ccccc1; 436.9
C-H: CC(C)(Cc1[c]cccc1)C[N+](=O)[O-] + hydrogen atom, [H]; 469.3
C-H: CC(C)(Cc1c[c]ccc1)C[N+](=O)[O-] + hydrogen atom, [H]; 470.8
C-H: CC(C)(Cc1cc[c]cc1)C[N+](=O)[O-] + hydrogen atom, [H]; 472.4

CC(C)(Cc1ccccc1)S(C)(=O)=O

C-S: CC(C)(Cc1ccccc1)[S](=O)=O + methyl radical, [CH3]; 290.2
C-S: C[C](C)Cc1ccccc1 + C[S](=O)=O; 294.0
C-C: C[C](C)S(C)(=O)=O + benzyl radical, [CH2]c1ccccc1; 314.5
C-C: methyl radical, [CH3] + C[C](Cc1ccccc1)S(C)(=O)=O; 360.9
C-H: CC(C)([CH]c1ccccc1)S(C)(=O)=O + hydrogen atom, [H]; 378.4
C-H: [CH2]C(C)(Cc1ccccc1)S(C)(=O)=O + hydrogen atom, [H]; 423.6
C-C: [CH2]C(C)(C)S(C)(=O)=O + phenyl radical, [c]1ccccc1; 426.8
C-H: [CH2]S(=O)(=O)C(C)(C)Cc1ccccc1 + hydrogen atom, [H]; 435.4
C-H: CC(C)(Cc1[c]cccc1)S(C)(=O)=O + hydrogen atom, [H]; 468.4
C-H: CC(C)(Cc1c[c]ccc1)S(C)(=O)=O + hydrogen atom, [H]; 471.3
C-H: CC(C)(Cc1cc[c]cc1)S(C)(=O)=O + hydrogen atom, [H]; 472.7